## Calculated geometry and vibrations (gas phase, Å, at the energy minimum)

### COC[P@](C)c1ncnnc1[Si@](CCl)(CBr)COC(F)(F)F, C10H15BrClF3N3O2PSi

37
COC[P@](C)c1ncnnc1[Si@](CCl)(CBr)COC(F)(F)F C10H15BrClF3N3O2PSi
C 1.357 -2.563 2.244
O 1.963 -1.449 2.866
C 1.076 -0.374 3.021
P 0.678 0.538 1.445
C -0.185 1.956 2.232
C -0.829 -0.387 0.898
N -1.759 -0.712 1.791
C -2.813 -1.372 1.304
N -3.026 -1.719 0.038
N -2.100 -1.386 -0.858
C -0.999 -0.733 -0.456
Si 0.191 -0.357 -1.869
C -0.677 -0.851 -3.449
Cl 0.444 -0.519 -4.814
C 1.788 -1.314 -1.701
Br 1.369 -3.220 -1.695
C 0.592 1.490 -1.931
O -0.538 2.188 -1.355
C -0.447 3.525 -1.384
F 0.628 3.977 -0.728
F -0.374 4.010 -2.624
F -1.525 4.023 -0.801
H 0.453 -2.866 2.780
H 2.080 -3.372 2.261
H 1.093 -2.353 1.203
H 1.573 0.356 3.661
H 0.140 -0.686 3.500
H -0.706 2.531 1.469
H 0.557 2.599 2.703
H -0.902 1.611 2.976
H -3.587 -1.658 2.003
H -1.586 -0.280 -3.620
H -0.922 -1.909 -3.471
H 2.457 -1.154 -2.543
H 2.313 -1.105 -0.772
H 0.733 1.811 -2.965
H 1.490 1.723 -1.358

Frequencies (harmonic, cm-1): 19, 23, 28, 36, 38, 45, 50, 52, 72, 86, 101, 104, 128, 130, 141, 155, 168, 177, 183, 197, 198, 211, 231, 241, 263, 319, 336, 374, 381, 419, 439, 440, 456, 470, 527, 589, 613, 624, 649, 672, 674, 694, 699, 714, 733, 760, 766, 800, 814, 834, 849, 882, 884, 912, 918, 965, 976, 1016, 1068, 1072, 1100, 1112, 1129, 1145, 1156, 1178, 1198, 1199, 1221, 1237, 1260, 1262, 1283, 1287, 1299, 1317, 1330, 1348, 1414, 1429, 1435, 1463, 1467, 1479, 1484, 1488, 1499, 1507, 1510, 1548, 2996, 3000, 3039, 3050, 3056, 3084, 3093, 3095, 3112, 3131, 3145, 3148, 3154, 3163, 3200
Zero-point energy: 679.9 kJ/mol
Entropy at 298.15 K (vibrations below 60 cm^-1 counted as 60): 737.2 J/(mol K)
Rotational constants (GHz): 0.195, 0.163, 0.116

### COC[P@](C)c1ncsn1, C5H9N2OPS

19
COC[P@](C)c1ncsn1 C5H9N2OPS
C 0.963 -2.090 1.367
O 0.664 -1.165 0.344
C -0.689 -1.246 -0.044
P -1.139 0.073 -1.244
C 0.263 -0.013 -2.414
C -0.597 1.487 -0.223
N -1.078 1.605 1.060
C -0.611 2.712 1.570
S 0.377 3.569 0.480
N 0.184 2.433 -0.700
H 2.017 -1.978 1.603
H 0.366 -1.890 2.261
H 0.773 -3.116 1.038
H -1.352 -1.131 0.821
H -0.904 -2.216 -0.509
H 0.239 0.870 -3.049
H 0.135 -0.895 -3.040
H 1.216 -0.060 -1.893
H -0.826 3.049 2.573

Frequencies (harmonic, cm-1): 43, 46, 92, 133, 154, 171, 186, 232, 255, 310, 335, 411, 440, 506, 665, 708, 715, 764, 804, 841, 850, 871, 912, 933, 945, 990, 1152, 1184, 1201, 1219, 1262, 1288, 1321, 1346, 1367, 1462, 1467, 1469, 1477, 1489, 1499, 1516, 2980, 2998, 3034, 3048, 3057, 3137, 3140, 3157, 3230
Zero-point energy: 375.7 kJ/mol
Entropy at 298.15 K (vibrations below 60 cm^-1 counted as 60): 443.9 J/(mol K)
Rotational constants (GHz): 1.538, 0.692, 0.577

### COC[P@](C)c1nnc2nnoc2n1, C6H8N5O2P

22
COC[P@](C)c1nnc2nnoc2n1 C6H8N5O2P
C 0.598 -2.439 -1.880
O 0.357 -1.104 -1.484
C -0.997 -0.755 -1.656
P -1.340 0.930 -1.007
C 0.036 1.882 -1.744
C -0.670 0.667 0.677
N -1.142 -0.447 1.294
N -0.766 -0.725 2.533
C 0.054 0.152 3.070
N 0.617 0.141 4.343
N 1.321 1.125 4.513
O 1.294 1.995 3.210
C 0.506 1.305 2.426
N 0.152 1.598 1.190
H 1.655 -2.634 -1.725
H 0.355 -2.584 -2.937
H 0.007 -3.136 -1.281
H -1.654 -1.449 -1.122
H -1.275 -0.769 -2.718
H 0.991 1.383 -1.604
H -0.168 1.996 -2.808
H 0.068 2.869 -1.289

Frequencies (harmonic, cm-1): 30, 42, 85, 112, 137, 156, 171, 210, 232, 236, 251, 294, 299, 331, 379, 408, 456, 543, 601, 633, 706, 709, 723, 765, 790, 824, 844, 912, 927, 943, 985, 993, 1085, 1150, 1179, 1184, 1219, 1261, 1274, 1322, 1346, 1357, 1416, 1463, 1467, 1473, 1489, 1500, 1504, 1516, 1598, 1609, 2986, 3002, 3047, 3050, 3064, 3140, 3144, 3159
Zero-point energy: 405.1 kJ/mol
Entropy at 298.15 K (vibrations below 60 cm^-1 counted as 60): 486.4 J/(mol K)
Rotational constants (GHz): 1.214, 0.387, 0.344

### COC[P@](C)n1nc(C#N)nc1C(=O)OC(=O)OCC(=O)OC, C11H13N4O7P

36
COC[P@](C)n1nc(C#N)nc1C(=O)OC(=O)OCC(=O)OC C11H13N4O7P
C -3.814 2.053 -2.744
O -2.429 2.341 -2.790
C -1.986 2.959 -1.611
P -0.183 2.759 -1.326
C 0.402 2.699 -3.050
N -0.219 1.000 -0.965
N -1.353 0.272 -0.973
C -0.946 -0.917 -0.542
C -1.855 -2.012 -0.395
N -2.571 -2.910 -0.259
N 0.368 -1.011 -0.246
C 0.788 0.212 -0.513
C 2.175 0.692 -0.381
O 2.593 1.660 -0.942
O 3.009 -0.112 0.356
C 2.602 -0.409 1.620
O 1.729 0.160 2.206
O 3.388 -1.369 2.072
C 3.085 -1.782 3.404
C 1.813 -2.597 3.522
O 1.366 -2.910 4.593
O 1.305 -2.923 2.342
C 0.079 -3.670 2.399
H -4.075 1.603 -3.697
H -4.030 1.350 -1.937
H -4.402 2.964 -2.601
H -2.166 4.043 -1.641
H -2.500 2.566 -0.728
H 0.274 3.701 -3.460
H -0.176 1.997 -3.644
H 1.460 2.453 -3.055
H 2.995 -0.922 4.063
H 3.923 -2.399 3.713
H 0.242 -4.613 2.913
H -0.679 -3.097 2.927
H -0.210 -3.831 1.368

Frequencies (harmonic, cm-1): 15, 24, 32, 37, 47, 52, 59, 90, 100, 103, 108, 124, 135, 146, 175, 177, 184, 198, 213, 221, 231, 253, 267, 304, 314, 326, 349, 359, 381, 400, 448, 484, 506, 563, 585, 597, 641, 669, 684, 703, 715, 737, 742, 781, 795, 815, 844, 872, 907, 929, 974, 996, 1038, 1048, 1056, 1063, 1140, 1155, 1183, 1186, 1201, 1206, 1218, 1224, 1269, 1281, 1314, 1318, 1349, 1356, 1357, 1395, 1427, 1459, 1461, 1463, 1472, 1472, 1481, 1488, 1498, 1503, 1505, 1513, 1522, 1807, 1821, 1839, 2304, 2979, 3007, 3043, 3048, 3071, 3073, 3105, 3138, 3148, 3156, 3169, 3173, 3196
Zero-point energy: 676.5 kJ/mol
Entropy at 298.15 K (vibrations below 60 cm^-1 counted as 60): 698.7 J/(mol K)
Rotational constants (GHz): 0.413, 0.150, 0.119

### COC[P@](C)n1nnc2c(/C(=C/[C@@H]3CCCS3)B(O)O)nncc21, C13H19BN5O3PS

43
COC[P@](C)n1nnc2c(/C(=C/[C@@H]3CCCS3)B(O)O)nncc21 C13H19BN5O3PS
C 3.116 5.019 3.061
O 1.751 4.707 3.276
C 1.342 3.560 2.565
P 0.887 4.068 0.840
C -0.752 4.784 1.188
N 0.406 2.485 0.256
N -0.431 1.650 0.950
N -0.585 0.548 0.301
C 0.159 0.625 -0.858
C 0.347 -0.258 -1.949
C -0.232 -1.614 -2.053
C -0.484 -2.254 -0.890
C -1.022 -3.628 -0.703
C -2.266 -3.643 0.189
C -2.343 -5.029 0.812
C -0.968 -5.288 1.413
S 0.227 -4.632 0.203
B -0.444 -2.236 -3.496
O 0.190 -1.757 -4.587
O -1.313 -3.282 -3.652
N 1.095 0.166 -2.968
N 1.705 1.369 -2.993
C 1.581 2.209 -1.988
C 0.785 1.857 -0.888
H 3.328 5.183 2.001
H 3.755 4.214 3.431
H 3.323 5.930 3.613
H 2.130 2.800 2.528
H 0.475 3.140 3.071
H -1.395 4.075 1.705
H -0.586 5.656 1.821
H -1.222 5.111 0.263
H -0.260 -1.756 0.048
H -1.228 -4.111 -1.651
H -3.149 -3.393 -0.399
H -2.157 -2.891 0.974
H -3.124 -5.095 1.570
H -2.553 -5.770 0.040
H -0.765 -6.346 1.565
H -0.850 -4.766 2.361
H 0.754 -1.003 -4.327
H -1.329 -3.556 -4.572
H 2.101 3.152 -2.071

Frequencies (harmonic, cm-1): 17, 24, 28, 38, 44, 52, 59, 74, 88, 101, 107, 135, 149, 176, 180, 193, 204, 216, 238, 251, 262, 283, 293, 314, 333, 350, 381, 409, 435, 470, 476, 492, 522, 546, 569, 589, 596, 644, 676, 688, 692, 700, 707, 726, 728, 759, 815, 822, 844, 864, 879, 899, 905, 910, 915, 933, 941, 951, 979, 986, 1011, 1035, 1043, 1060, 1070, 1077, 1122, 1131, 1142, 1175, 1185, 1189, 1213, 1217, 1242, 1248, 1275, 1289, 1296, 1296, 1310, 1317, 1325, 1329, 1350, 1359, 1371, 1380, 1418, 1434, 1445, 1464, 1466, 1468, 1476, 1486, 1488, 1489, 1502, 1506, 1516, 1604, 1619, 1650, 3008, 3014, 3035, 3041, 3049, 3064, 3072, 3096, 3103, 3110, 3126, 3134, 3147, 3150, 3152, 3167, 3206, 3503, 3846
Zero-point energy: 877.9 kJ/mol
Entropy at 298.15 K (vibrations below 60 cm^-1 counted as 60): 700.9 J/(mol K)
Rotational constants (GHz): 0.316, 0.098, 0.082

### COC[P@](CS)[C@@H]1CCS[C@@H]1Oc1nc(F)c(C)cc1CCO, C15H23FNO3PS2

46
COC[P@](CS)[C@@H]1CCS[C@@H]1Oc1nc(F)c(C)cc1CCO C15H23FNO3PS2
C 1.259 -4.659 1.620
O 0.494 -3.582 1.117
C 1.170 -2.353 1.272
P 0.173 -0.931 0.668
C -1.396 -1.262 1.577
S -1.246 -0.951 3.355
C -0.307 -1.595 -1.003
C 0.890 -2.024 -1.851
C 0.334 -2.388 -3.223
S -1.032 -1.225 -3.546
C -1.070 -0.580 -1.861
O -0.410 0.696 -1.851
C -0.828 1.613 -0.944
N -1.965 1.412 -0.296
C -2.326 2.321 0.582
F -3.470 2.057 1.228
C -1.639 3.476 0.900
C -2.134 4.433 1.941
C -0.448 3.648 0.192
C -0.007 2.730 -0.750
C 1.311 2.879 -1.451
C 2.348 1.860 -0.977
O 2.504 1.855 0.429
H 1.464 -4.529 2.687
H 0.680 -5.566 1.471
H 2.212 -4.745 1.089
H 1.403 -2.163 2.327
H 2.124 -2.357 0.731
H -2.147 -0.560 1.215
H -1.750 -2.276 1.405
H -0.574 -2.069 3.650
H -0.958 -2.461 -0.857
H 1.595 -1.197 -1.943
H 1.407 -2.875 -1.409
H -0.062 -3.402 -3.227
H 1.078 -2.294 -4.011
H -2.101 -0.448 -1.551
H -1.448 5.271 2.038
H -3.119 4.821 1.683
H -2.221 3.945 2.910
H 0.162 4.519 0.396
H 1.184 2.765 -2.529
H 1.691 3.883 -1.260
H 3.319 2.117 -1.398
H 2.074 0.867 -1.336
H 1.784 1.328 0.794

Frequencies (harmonic, cm-1): 22, 28, 37, 43, 51, 58, 64, 76, 81, 96, 98, 103, 113, 160, 166, 176, 189, 197, 217, 222, 232, 254, 262, 274, 292, 308, 325, 327, 368, 383, 398, 426, 438, 450, 473, 500, 530, 551, 606, 640, 674, 695, 708, 711, 729, 736, 755, 770, 786, 792, 843, 868, 873, 884, 898, 921, 937, 952, 959, 976, 986, 1000, 1019, 1034, 1052, 1069, 1079, 1094, 1128, 1144, 1146, 1168, 1184, 1194, 1199, 1210, 1220, 1235, 1237, 1246, 1253, 1256, 1272, 1298, 1308, 1316, 1341, 1349, 1355, 1367, 1380, 1404, 1421, 1426, 1439, 1452, 1472, 1473, 1482, 1488, 1491, 1495, 1499, 1502, 1510, 1513, 1518, 1638, 1670, 2706, 2984, 2999, 3022, 3042, 3043, 3047, 3051, 3056, 3058, 3067, 3068, 3093, 3107, 3111, 3114, 3129, 3134, 3135, 3140, 3141, 3175, 3757
Zero-point energy: 968.5 kJ/mol
Entropy at 298.15 K (vibrations below 60 cm^-1 counted as 60): 728.3 J/(mol K)
Rotational constants (GHz): 0.240, 0.175, 0.139